## Electron affinities of radicals (computed, isolated molecules, 298.15 K, from a machine-learned potential, ±0.4 kcal/mol)

radical: anion | electron affinity (kcal/mol)
C=CC([O])C(C)C: C=CC([O-])C(C)C | 49.9
C=CC([O])C1CC1: C=CC([O-])C1CC1 | 51.1
C=C[C](O)C=O: C=C[C-](O)C=O | 39.3
C=CC([O])C=O: C=CC([O-])C=O | 61.3